Geometry of C[C@]1(C#N)CC[C@@H](C#Cc2cccc(CN)c2)[C@H]1CO, C17H20N2O, calculated (isolated molecules, Å, at the energy minimum):

40
C17H20N2O
C 2.9935 0.6233 -3.6768
C 2.1656 0.3836 -2.4109
C 1.0360 1.3210 -2.4047
N 0.1276 2.0388 -2.4242
C 3.0193 0.5669 -1.1210
C 3.2110 -0.8450 -0.5683
C 1.8725 -1.5248 -0.8879
C 0.8146 -1.0122 -0.0152
C -0.0488 -0.4824 0.6463
C -1.0866 0.1725 1.3823
C -1.6764 1.3296 0.8645
C -2.6925 1.9567 1.5747
C -3.1227 1.4463 2.7940
C -2.5381 0.2941 3.3217
C -2.9710 -0.2476 4.6607
N -4.4159 -0.1237 4.8393
C -1.5265 -0.3379 2.6082
C 1.6459 -1.0893 -2.3491
C 0.2343 -1.3146 -2.8629
O 0.0923 -0.8916 -4.2123
H 3.3227 1.6598 -3.7320
H 3.8736 -0.0193 -3.6492
H 2.4151 0.3814 -4.5656
H 2.4778 1.1707 -0.3953
H 3.9581 1.0696 -1.3460
H 3.4467 -0.8514 0.4934
H 4.0068 -1.3666 -1.1034
H 1.9307 -2.6107 -0.8054
H -1.3375 1.7218 -0.0851
H -3.1490 2.8507 1.1739
H -3.9179 1.9275 3.3452
H -2.5987 -1.2734 4.7554
H -2.4943 0.3361 5.4510
H -4.6828 -0.4416 5.7607
H -4.8985 -0.7105 4.1712
H -1.0693 -1.2381 2.9987
H 2.3262 -1.6756 -2.9721
H -0.4852 -0.8082 -2.2187
H 0.0133 -2.3820 -2.8325
H -0.2718 -0.0040 -4.2028

Rotational constants (GHz): 0.753, 0.151, 0.144